**Enthalpies of homolysis (calculated, gas phase, 298.15 K, ±0.5 kcal/mol)**

N#CC(N)C(=O)NCc1ccccc1:

bond: radicals formed | enthalpy of homolysis (kcal/mol)
C-H: N#CC(N)C(=O)NCc1cc[c]cc1 + [H] | 112.9
C-H: N#CC(N)C(=O)NCc1c[c]ccc1 + [H] | 112.6
C-H: N#CC(N)C(=O)NCc1[c]cccc1 + [H] | 112.5
N-H: N#CC(N)C(=O)[N]Cc1ccccc1 + [H] | 109.3
C-C: [C]#N + N[CH]C(=O)NCc1ccccc1 | 103.3
N-H: N#CC([NH])C(=O)NCc1ccccc1 + [H] | 102.5
C-N: N#CC(N)[C]=O + [NH]Cc1ccccc1 | 101.2
C-C: [CH2]NC(=O)C(N)C#N + [c]1ccccc1 | 96.4
C-N: N#CC(N)C([NH])=O + [CH2]c1ccccc1 | 86.8
C-H: N#CC(N)C(=O)N[CH]c1ccccc1 + [H] | 82.6
C-N: N#C[CH]C(=O)NCc1ccccc1 + [NH2] | 75.4
C-H: N#C[C](N)C(=O)NCc1ccccc1 + [H] | 73.6
C-C: N#C[CH]N + O=[C]NCc1ccccc1 | 70.4

N#CCC(N)C(=O)NCOC(F)(F)F:

C-F: N#CCC(N)C(=O)NCO[C](F)F + [F] | 128.2
C-C: [C]#N + [CH2]C(N)C(=O)NCOC(F)(F)F | 121.5
N-H: N#CCC(N)C(=O)[N]COC(F)(F)F + [H] | 112.3
C-O: N#CCC(N)C(=O)NC[O] + F[C](F)F | 102.9
N-H: N#CCC([NH])C(=O)NCOC(F)(F)F + [H] | 102.1
C-N: N#CCC(N)C([NH])=O + [CH2]OC(F)(F)F | 100.5
C-N: N#CCC(N)[C]=O + [NH]COC(F)(F)F | 99.5
C-H: N#CCC(N)C(=O)N[CH]OC(F)(F)F + [H] | 96.6
C-H: N#C[CH]C(N)C(=O)NCOC(F)(F)F + [H] | 94.1
C-O: [CH2]NC(=O)C(N)CC#N + [O]C(F)(F)F | 92.4
C-H: N#CC[C](N)C(=O)NCOC(F)(F)F + [H] | 86.8
C-N: N#CC[CH]C(=O)NCOC(F)(F)F + [NH2] | 85.4
C-C: N#CC[CH]N + O=[C]NCOC(F)(F)F | 83.3
C-C: [CH2]C#N + N[CH]C(=O)NCOC(F)(F)F | 70.3

N#CCCNC(=O)C(N)Cl:

C-C: [C]#N + [CH2]CNC(=O)C(N)Cl | 121.7
N-H: N#CCC[N]C(=O)C(N)Cl + [H] | 109.5
N-H: N#CCCNC(=O)C([NH])Cl + [H] | 104.8
C-N: N#CCC[NH] + NC(Cl)[C]=O | 100.3
C-N: [CH2]CC#N + [NH]C(=O)C(N)Cl | 99.0
C-H: N#CC[CH]NC(=O)C(N)Cl + [H] | 96.4
C-H: N#C[CH]CNC(=O)C(N)Cl + [H] | 95.0
C-H: N#CCCNC(=O)[C](N)Cl + [H] | 84.0
C-C: N#CCCN[C]=O + N[CH]Cl | 83.8
C-N: N#CCCNC(=O)[CH]Cl + [NH2] | 83.2
C-C: [CH2]C#N + [CH2]NC(=O)C(N)Cl | 77.7
C-Cl: N#CCCNC(=O)[CH]N + [Cl] | 68.1

N#CCCNC(=O)CN:

C-C: [C]#N + [CH2]CNC(=O)CN | 122.9
N-H: N#CCC[N]C(=O)CN + [H] | 112.1
N-H: N#CCCNC(=O)C[NH] + [H] | 100.3
C-N: [CH2]CC#N + [NH]C(=O)CN | 100.0
C-N: N#CCC[NH] + NC[C]=O | 99.0
C-H: N#CC[CH]NC(=O)CN + [H] | 95.0
C-H: N#C[CH]CNC(=O)CN + [H] | 94.3
C-N: [CH2]C(=O)NCCC#N + [NH2] | 84.5
C-C: N#CCCN[C]=O + [CH2]N | 84.4
C-H: N#CCCNC(=O)[CH]N + [H] | 82.9
C-C: [CH2]C#N + [CH2]NC(=O)CN | 77.8